Geometry of Cc1ccc(/C=C/Cc2ccc(C#N)cc2)cc1, C17H15N, computed (isolated molecules, Å, at the energy minimum)

Rotational constants (GHz): 1.090, 0.134, 0.127

33
Cc1ccc(/C=C/Cc2ccc(C#N)cc2)cc1
C 4.600 3.750 0.638
C 3.254 3.124 0.414
C 2.683 2.300 1.389
C 1.447 1.707 1.197
C 0.728 1.914 0.013
C -0.576 1.297 -0.252
C -1.183 0.363 0.488
C -2.509 -0.243 0.141
C -2.405 -1.728 -0.117
C -3.176 -2.641 0.600
C -3.084 -4.004 0.351
C -2.209 -4.468 -0.630
C -2.113 -5.874 -0.899
N -2.033 -7.008 -1.118
C -1.427 -3.564 -1.353
C -1.525 -2.208 -1.090
C 1.294 2.744 -0.955
C 2.538 3.337 -0.759
H 4.846 4.449 -0.159
H 5.382 2.992 0.674
H 4.626 4.290 1.584
H 3.218 2.126 2.315
H 1.033 1.085 1.979
H -1.076 1.640 -1.154
H -0.704 -0.022 1.383
H -3.220 -0.078 0.952
H -2.911 0.252 -0.745
H -3.858 -2.283 1.360
H -3.685 -4.708 0.908
H -0.749 -3.931 -2.110
H -0.910 -1.508 -1.640
H 0.755 2.925 -1.876
H 2.952 3.974 -1.529